## Geometry and vibrations (computed, gas phase, Å, at the energy minimum)

### C/N=C(/N)COC(C)=O, C5H10N2O2

Frequencies (harmonic, cm-1): 31, 59, 85, 98, 119, 224, 252, 292, 370, 419, 436, 487, 555, 605, 613, 693, 761, 851, 868, 993, 1024, 1028, 1073, 1084, 1130, 1156, 1236, 1276, 1294, 1361, 1411, 1427, 1452, 1481, 1488, 1491, 1502, 1524, 1640, 1740, 1793, 3022, 3067, 3090, 3099, 3102, 3145, 3159, 3184, 3542, 3654
Zero-point energy: 415.6 kJ/mol
Entropy at 298.15 K (vibrations below 60 cm^-1 counted as 60): 420.9 J/(mol K)
Rotational constants (GHz): 2.475, 1.190, 0.943

19
C/N=C(/N)COC(C)=O C5H10N2O2
C 1.8776 0.8858 -2.0307
N -0.3482 -0.7467 1.9167
H -0.2011 -2.8033 2.1295
H -1.6245 -1.2152 -0.5212
H 1.8187 0.1575 -2.8344
C 0.5696 0.9820 -1.3086
N -1.5426 1.1927 1.5712
H -1.2643 1.4091 2.5159
H -1.4403 1.9703 0.9370
H 1.2484 -2.0167 1.5344
O 0.0285 -0.2346 -1.1133
C 0.1608 -2.0230 1.4611
C -0.9573 0.0261 1.1104
H 2.6370 0.5488 -1.3265
O 0.0554 2.0031 -0.9249
H -0.1008 -2.2918 0.4353
H 2.1504 1.8629 -2.4123
H -1.8690 0.5224 -0.7734
C -1.1983 -0.2294 -0.3663

### C=CCCCCc1ccccc1, C12H16

Frequencies (harmonic, cm-1): 28, 37, 54, 82, 118, 162, 173, 246, 348, 361, 386, 411, 456, 503, 575, 629, 650, 711, 740, 762, 786, 851, 860, 896, 928, 932, 944, 986, 990, 1004, 1019, 1020, 1048, 1051, 1064, 1077, 1106, 1135, 1172, 1196, 1199, 1230, 1239, 1281, 1303, 1319, 1333, 1337, 1355, 1365, 1374, 1407, 1459, 1486, 1488, 1489, 1496, 1510, 1533, 1632, 1654, 1694, 3015, 3018, 3028, 3034, 3052, 3063, 3080, 3085, 3136, 3145, 3165, 3170, 3186, 3194, 3207, 3233
Zero-point energy: 648.9 kJ/mol
Entropy at 298.15 K (vibrations below 60 cm^-1 counted as 60): 459.5 J/(mol K)
Rotational constants (GHz): 1.734, 0.404, 0.372

28
C=CCCCCc1ccccc1 C12H16
H 0.8170 -1.8195 0.1687
C -1.2343 1.4686 -2.7793
H 2.2769 -1.1190 0.8431
H 2.3648 -0.9132 -1.5686
H -0.9418 1.4183 5.1710
C -0.0818 1.2615 -2.0271
H 0.4076 2.1011 -1.5500
H 2.2014 0.6917 -0.8770
C -0.2963 0.7677 4.5988
H 0.2207 -2.0828 -2.4008
H -1.6402 0.5539 3.0155
H -1.6360 2.4667 -2.8841
C 1.3453 -0.8750 0.3263
H 1.0324 0.9749 1.3780
H 0.6672 0.5206 5.0257
H -1.8203 -1.7240 -3.7362
C -0.1874 -1.0846 -2.5026
C -1.8664 0.3954 -3.3953
C -0.6682 0.2822 3.4154
H -0.4270 0.2872 0.6948
H -0.3502 -1.5478 2.3782
C 1.6787 -0.2542 -1.0333
C 0.4567 -0.0152 -1.8779
C 0.5029 0.0329 1.2095
C 0.1764 -0.6055 2.5579
H -2.7598 0.5537 -3.9820
C -1.3383 -0.8843 -3.2551
H 1.1001 -0.8515 3.0865

### CC(=O)Oc1nccc(C2CC2)n1, C9H10N2O2

Frequencies (harmonic, cm-1): 24, 57, 69, 88, 94, 153, 173, 243, 332, 342, 378, 465, 481, 566, 583, 604, 656, 717, 756, 795, 816, 834, 846, 902, 927, 935, 983, 1006, 1012, 1039, 1062, 1071, 1095, 1121, 1126, 1127, 1207, 1214, 1229, 1242, 1252, 1323, 1405, 1422, 1426, 1462, 1481, 1487, 1497, 1504, 1603, 1639, 1829, 3068, 3145, 3151, 3154, 3184, 3186, 3189, 3216, 3245, 3257
Zero-point energy: 475.5 kJ/mol
Entropy at 298.15 K (vibrations below 60 cm^-1 counted as 60): 457.8 J/(mol K)
Rotational constants (GHz): 1.275, 0.586, 0.448

23
CC(=O)Oc1nccc(C2CC2)n1 C9H10N2O2
O -0.1656 -1.3536 -2.3414
H -2.1378 -2.7920 -3.1514
H -1.6819 -3.9717 -1.9002
O -0.7038 -2.1168 -0.2883
H 3.1926 -1.5644 1.5214
H -2.8663 -2.7283 -1.5223
C -0.2240 2.8463 -0.1630
H 0.0555 3.8497 -0.4434
H -1.0896 3.4899 1.7742
H -1.6143 1.8269 1.2064
N 1.3690 -1.9030 0.6300
C 2.2764 -1.0944 1.1900
N -0.0618 -0.0191 0.3433
C -0.9001 2.6334 1.1464
C 0.2644 -1.2933 0.2450
C -1.9643 -2.9383 -2.0918
C 0.5430 2.2175 0.9803
H -0.4858 2.1782 -0.9693
C 2.0736 0.2646 1.3395
C 0.8598 0.7832 0.8893
H 2.8235 0.8998 1.7857
H 1.2939 2.8241 1.4641
C -0.8564 -2.0389 -1.6443